Computed tautomers (isolated molecules, 298.15 K, machine-learned potential, ±1.5 kJ/mol):

{"tautomer_a": "O=C1C=COC1", "tautomer_b": "Oc1ccoc1", "delta_h_a_to_b_kj_per_mol": 22.5, "delta_g_a_to_b_kj_per_mol": 22.4, "b_at_equilibrium": "<1"}
{"tautomer_a": "CS(=O)C1C=C(O)N1", "tautomer_b": "CS(=O)C1CC(=O)N1", "delta_h_a_to_b_kj_per_mol": -128.3, "delta_g_a_to_b_kj_per_mol": -129.1, "b_at_equilibrium": ">99"}
{"tautomer_a": "CS(=O)C1CC(O)=N1", "tautomer_b": "CS(=O)C1CC(=O)N1", "delta_h_a_to_b_kj_per_mol": -57.9, "delta_g_a_to_b_kj_per_mol": -60.1, "b_at_equilibrium": ">99"}
{"tautomer_a": "NC(Br)=C(O)NCCl", "tautomer_b": "NC(Br)C(=O)NCCl", "delta_h_a_to_b_kj_per_mol": -110.9, "delta_g_a_to_b_kj_per_mol": -113.1, "b_at_equilibrium": ">99"}
{"tautomer_a": "NC(Br)C(O)=NCCl", "tautomer_b": "NC(Br)C(=O)NCCl", "delta_h_a_to_b_kj_per_mol": -55.0, "delta_g_a_to_b_kj_per_mol": -57.2, "b_at_equilibrium": ">99"}
{"tautomer_a": "N=C(Br)C(O)NCCl", "tautomer_b": "NC(Br)C(=O)NCCl", "delta_h_a_to_b_kj_per_mol": -87.4, "delta_g_a_to_b_kj_per_mol": -89.9, "b_at_equilibrium": ">99"}